Relaxed molecules, computed positions (Å). Atoms in the order of the SMILES, hydrogens last

**C#CC/C=C/C=N/Br**

| atom | x (Å) | y (Å) | z (Å) |
| --- | --- | --- | --- |
| C1 | 3.005 | -0.219 | 0.589 |
| C2 | 1.924 | -0.601 | 0.955 |
| C3 | 0.604 | -1.048 | 1.388 |
| C4 | -0.533 | -0.496 | 0.578 |
| C5 | -0.411 | 0.330 | -0.466 |
| C6 | -1.584 | 0.805 | -1.182 |
| N7 | -1.417 | 1.596 | -2.177 |
| Br8 | -3.043 | 2.107 | -2.988 |
| H9 | 3.963 | 0.114 | 0.272 |
| H10 | 0.457 | -0.775 | 2.436 |
| H11 | 0.564 | -2.140 | 1.357 |
| H12 | -1.522 | -0.813 | 0.890 |
| H13 | 0.558 | 0.669 | -0.807 |
| H14 | -2.564 | 0.470 | -0.845 |

**C=C[C@H]([SiH3])O/C=C\CN**

| atom | x (Å) | y (Å) | z (Å) |
| --- | --- | --- | --- |
| C1 | 0.869 | 1.745 | 1.374 |
| C2 | 1.744 | 1.494 | 0.400 |
| C3 | 1.491 | 0.577 | -0.754 |
| Si4 | 1.275 | 1.548 | -2.368 |
| O5 | 0.301 | -0.194 | -0.605 |
| C6 | 0.399 | -1.223 | 0.293 |
| C7 | -0.660 | -1.927 | 0.687 |
| C8 | -2.069 | -1.666 | 0.260 |
| N9 | -2.936 | -1.616 | 1.442 |
| H10 | -0.096 | 1.260 | 1.395 |
| H11 | 1.110 | 2.433 | 2.170 |
| H12 | 2.709 | 1.990 | 0.396 |
| H13 | 2.350 | -0.097 | -0.873 |
| H14 | 2.460 | 2.411 | -2.548 |
| H15 | 0.062 | 2.377 | -2.264 |
| H16 | 1.167 | 0.613 | -3.501 |
| H17 | 1.401 | -1.434 | 0.645 |
| H18 | -0.490 | -2.739 | 1.379 |
| H19 | -2.418 | -2.494 | -0.361 |
| H20 | -2.099 | -0.763 | -0.355 |
| H21 | -2.672 | -0.830 | 2.023 |
| H22 | -3.896 | -1.464 | 1.164 |

**COC(=O)[C@H]1CC[C@@H]1C(C)=O**

| atom | x (Å) | y (Å) | z (Å) |
| --- | --- | --- | --- |
| C1 | -0.300 | 3.182 | -1.729 |
| O2 | -0.868 | 2.013 | -1.124 |
| C3 | 0.030 | 1.130 | -0.665 |
| O4 | 1.224 | 1.288 | -0.746 |
| C5 | -0.646 | -0.062 | -0.064 |
| C6 | -1.427 | -1.013 | -1.004 |
| C7 | -0.866 | -2.196 | -0.185 |
| C8 | 0.239 | -1.266 | 0.346 |
| C9 | 0.604 | -1.321 | 1.807 |
| C10 | 1.852 | -0.580 | 2.206 |
| O11 | -0.092 | -1.901 | 2.612 |
| H12 | 0.309 | 3.720 | -1.007 |
| H13 | -1.144 | 3.784 | -2.045 |
| H14 | 0.317 | 2.905 | -2.580 |
| H15 | -1.285 | 0.261 | 0.760 |
| H16 | -1.012 | -0.987 | -2.011 |
| H17 | -2.504 | -0.882 | -1.055 |
| H18 | -0.552 | -3.081 | -0.728 |
| H19 | -1.530 | -2.481 | 0.629 |
| H20 | 1.134 | -1.272 | -0.276 |
| H21 | 1.912 | 0.377 | 1.690 |
| H22 | 2.717 | -1.165 | 1.885 |
| H23 | 1.885 | -0.452 | 3.283 |

**COCC/C(=N\O)SC**

| atom | x (Å) | y (Å) | z (Å) |
| --- | --- | --- | --- |
| C1 | -0.228 | 1.488 | -3.258 |
| O2 | 0.687 | 1.046 | -2.283 |
| C3 | 0.019 | 0.546 | -1.147 |
| C4 | 1.073 | 0.124 | -0.139 |
| C5 | 0.435 | -0.480 | 1.076 |
| N6 | -0.103 | 0.168 | 2.040 |
| O7 | 0.001 | 1.562 | 1.821 |
| S8 | 0.409 | -2.226 | 1.111 |
| C9 | -0.529 | -2.533 | 2.611 |
| H10 | -0.868 | 0.668 | -3.600 |
| H11 | -0.862 | 2.289 | -2.869 |
| H12 | 0.348 | 1.865 | -4.099 |
| H13 | -0.627 | 1.316 | -0.714 |
| H14 | -0.607 | -0.312 | -1.422 |
| H15 | 1.739 | -0.601 | -0.606 |
| H16 | 1.657 | 0.995 | 0.156 |
| H17 | -0.405 | 1.912 | 2.616 |
| H18 | -1.512 | -2.075 | 2.540 |
| H19 | -0.622 | -3.613 | 2.691 |
| H20 | -0.005 | -2.136 | 3.475 |

**C=C(C)C/C(COC)=N/C**

| atom | x (Å) | y (Å) | z (Å) |
| --- | --- | --- | --- |
| C1 | 0.789 | 2.419 | 1.016 |
| C2 | 1.060 | 1.114 | 1.087 |
| C3 | 0.784 | 0.298 | 2.315 |
| C4 | 1.657 | 0.362 | -0.076 |
| C5 | 0.627 | -0.525 | -0.739 |
| C6 | -0.344 | 0.179 | -1.680 |
| O7 | -1.697 | -0.173 | -1.506 |
| C8 | -2.206 | 0.251 | -0.260 |
| N9 | 0.642 | -1.770 | -0.474 |
| C10 | -0.313 | -2.659 | -1.118 |
| H11 | 0.344 | 2.945 | 1.850 |
| H12 | 1.016 | 2.995 | 0.129 |
| H13 | 0.243 | 0.876 | 3.061 |
| H14 | 0.211 | -0.596 | 2.067 |
| H15 | 1.722 | -0.046 | 2.753 |
| H16 | 2.472 | -0.275 | 0.265 |
| H17 | 2.047 | 1.073 | -0.808 |
| H18 | -0.222 | 1.261 | -1.563 |
| H19 | -0.090 | -0.079 | -2.710 |
| H20 | -3.259 | -0.012 | -0.245 |
| H21 | -1.696 | -0.248 | 0.571 |
| H22 | -2.095 | 1.331 | -0.137 |
| H23 | 0.145 | -3.642 | -1.195 |
| H24 | -0.634 | -2.327 | -2.106 |
| H25 | -1.204 | -2.752 | -0.496 |

**COc1ccc([C@H]2N[C@H]2c2ccc(Cl)cc2)cc1**

| atom | x (Å) | y (Å) | z (Å) |
| --- | --- | --- | --- |
| C1 | -4.058 | -1.405 | -1.638 |
| O2 | -3.219 | -2.184 | -0.809 |
| C3 | -1.902 | -1.845 | -0.776 |
| C4 | -1.333 | -0.815 | -1.519 |
| C5 | 0.031 | -0.552 | -1.402 |
| C6 | 0.836 | -1.299 | -0.553 |
| C7 | 2.277 | -1.004 | -0.365 |
| N8 | 2.858 | 0.116 | -1.110 |
| C9 | 2.745 | 0.232 | 0.345 |
| C10 | 1.778 | 1.228 | 0.874 |
| C11 | 1.280 | 2.254 | 0.079 |
| C12 | 0.357 | 3.162 | 0.585 |
| C13 | -0.068 | 3.034 | 1.900 |
| Cl14 | -1.229 | 4.151 | 2.535 |
| C15 | 0.421 | 2.021 | 2.716 |
| C16 | 1.344 | 1.124 | 2.196 |
| C17 | 0.251 | -2.338 | 0.177 |
| C18 | -1.100 | -2.612 | 0.071 |
| H19 | -4.058 | -0.359 | -1.327 |
| H20 | -5.055 | -1.818 | -1.524 |
| H21 | -3.754 | -1.473 | -2.684 |
| H22 | -1.931 | -0.215 | -2.187 |
| H23 | 0.477 | 0.245 | -1.979 |
| H24 | 2.905 | -1.877 | -0.220 |
| H25 | 3.812 | -0.094 | -1.376 |
| H26 | 3.652 | 0.116 | 0.926 |
| H27 | 1.615 | 2.330 | -0.946 |
| H28 | -0.034 | 3.960 | -0.030 |
| H29 | 0.075 | 1.937 | 3.735 |
| H30 | 1.722 | 0.327 | 2.823 |
| H31 | 0.863 | -2.937 | 0.840 |
| H32 | -1.559 | -3.411 | 0.637 |

**COC(=O)C[C@H](C=O)CF**

| atom | x (Å) | y (Å) | z (Å) |
| --- | --- | --- | --- |
| C1 | -2.404 | 0.677 | 2.023 |
| O2 | -2.033 | 0.122 | 0.754 |
| C3 | -0.722 | -0.079 | 0.596 |
| O4 | 0.105 | 0.195 | 1.431 |
| C5 | -0.408 | -0.715 | -0.731 |
| C6 | 1.051 | -0.524 | -1.127 |
| C7 | 2.006 | -1.101 | -0.104 |
| O8 | 3.119 | -0.677 | 0.080 |
| C9 | 1.401 | 0.919 | -1.424 |
| F10 | 0.586 | 1.376 | -2.455 |
| H11 | -3.478 | 0.810 | 1.980 |
| H12 | -1.902 | 1.627 | 2.180 |
| H13 | -2.132 | -0.006 | 2.825 |
| H14 | -1.073 | -0.317 | -1.493 |
| H15 | -0.639 | -1.779 | -0.635 |
| H16 | 1.217 | -1.103 | -2.043 |
| H17 | 1.639 | -1.987 | 0.443 |
| H18 | 1.233 | 1.552 | -0.555 |
| H19 | 2.436 | 1.009 | -1.741 |

**CC(=O)OCC(=C=O)Oc1ccccc1**

| atom | x (Å) | y (Å) | z (Å) |
| --- | --- | --- | --- |
| C1 | 2.196 | -0.336 | 1.997 |
| C2 | 1.757 | 0.927 | 1.323 |
| O3 | 2.417 | 1.579 | 0.552 |
| O4 | 0.492 | 1.242 | 1.660 |
| C5 | -0.057 | 2.381 | 0.968 |
| C6 | -0.432 | 2.069 | -0.431 |
| C7 | 0.221 | 2.583 | -1.464 |
| O8 | 0.786 | 3.039 | -2.368 |
| O9 | -1.526 | 1.253 | -0.675 |
| C10 | -1.284 | -0.104 | -0.800 |
| C11 | -0.031 | -0.646 | -1.052 |
| C12 | 0.093 | -2.028 | -1.183 |
| C13 | -1.016 | -2.856 | -1.068 |
| C14 | -2.267 | -2.293 | -0.823 |
| C15 | -2.405 | -0.919 | -0.689 |
| H16 | 1.901 | -0.332 | 3.042 |
| H17 | 1.693 | -1.172 | 1.511 |
| H18 | 3.269 | -0.447 | 1.897 |
| H19 | -0.947 | 2.630 | 1.541 |
| H20 | 0.651 | 3.206 | 0.998 |
| H21 | 0.836 | -0.009 | -1.149 |
| H22 | 1.067 | -2.450 | -1.383 |
| H23 | -0.910 | -3.925 | -1.172 |
| H24 | -3.138 | -2.927 | -0.733 |
| H25 | -3.365 | -0.464 | -0.496 |